**Computed conformers (isolated molecules, atoms numbered as in the SMILES, hydrogens last, ±0.004 eV)**

CC(C)(C)[C@@H]1CN[C@@H]2[C@@H]1O[C@H]1CC[C@@]12/N=C/[C@@H]1CCCCO1:

{"conformer": "1", "shape": "C1-C2-C5-C6 65°; C13-C14-N15-C16 105°; N15-C16-C17-C18 -100°; C16 on C17 equatorial", "energy_above_the_lowest_ev": 0.000}
{"conformer": "2", "shape": "C1-C2-C5-C6 -176°; C13-C14-N15-C16 106°; N15-C16-C17-C18 -24°; C16 on C17 equatorial", "energy_above_the_lowest_ev": 0.010}
{"conformer": "3", "shape": "C1-C2-C5-C6 -175°; C13-C14-N15-C16 -107°; N15-C16-C17-C18 -77°; C16 on C17 equatorial", "energy_above_the_lowest_ev": 0.023}
{"conformer": "4", "shape": "C1-C2-C5-C6 -57°; C13-C14-N15-C16 -74°; N15-C16-C17-C18 -19°; C16 on C17 equatorial", "energy_above_the_lowest_ev": 0.036}
{"conformer": "5", "shape": "C1-C2-C5-C6 -175°; C13-C14-N15-C16 -109°; N15-C16-C17-C18 116°; C16 on C17 equatorial", "energy_above_the_lowest_ev": 0.133}

CC(C)(C)[C@@H]1CNC[C@@H](C=O)C1:

{"conformer": "1", "shape": "C1-C2-C5-C6 -176°; C8-C9-C10-O11 144°; C2 on C5 equatorial; C10 on C9 axial", "energy_above_the_lowest_ev": 0.000}
{"conformer": "2", "shape": "C1-C2-C5-C6 62°; C8-C9-C10-O11 129°; C2 on C5 equatorial; C10 on C9 axial", "energy_above_the_lowest_ev": 0.053}
{"conformer": "3", "shape": "C1-C2-C5-C6 79°; C8-C9-C10-O11 121°; C2 on C5 axial; C10 on C9 equatorial", "energy_above_the_lowest_ev": 0.235}

CC(C)(C)[C@@H]1CNC[C@H]1C(F)F:

{"conformer": "1", "shape": "C1-C2-C5-C6 -56°; C8-C9-C10-F11 -68°", "energy_above_the_lowest_ev": 0.000}
{"conformer": "2", "shape": "C1-C2-C5-C6 176°; C8-C9-C10-F11 -57°", "energy_above_the_lowest_ev": 0.052}
{"conformer": "3", "shape": "C1-C2-C5-C6 -66°; C8-C9-C10-F11 -176°", "energy_above_the_lowest_ev": 0.084}
{"conformer": "4", "shape": "C1-C2-C5-C6 77°; C8-C9-C10-F11 -43°", "energy_above_the_lowest_ev": 0.209}

CC(C)(C)[C@@H]1CNC[C@@H]1Cc1cccc(/N=C/c2cccnn2)c1:

{"conformer": "1", "shape": "C1-C2-C5-C6 174°; C8-C9-C10-C11 59°; C9-C10-C11-C12 72°; C14-C15-N16-C17 142°; N16-C17-C18-C19 1°", "energy_above_the_lowest_ev": 0.000}
{"conformer": "2", "shape": "C1-C2-C5-C6 172°; C8-C9-C10-C11 64°; C9-C10-C11-C12 75°; C14-C15-N16-C17 -142°; N16-C17-C18-C19 0°", "energy_above_the_lowest_ev": 0.003}
{"conformer": "3", "shape": "C1-C2-C5-C6 -168°; C8-C9-C10-C11 63°; C9-C10-C11-C12 82°; C14-C15-N16-C17 -141°; N16-C17-C18-C19 1°", "energy_above_the_lowest_ev": 0.079}
{"conformer": "4", "shape": "C1-C2-C5-C6 -173°; C8-C9-C10-C11 58°; C9-C10-C11-C12 77°; C14-C15-N16-C17 -41°; N16-C17-C18-C19 0°", "energy_above_the_lowest_ev": 0.083}
{"conformer": "5", "shape": "C1-C2-C5-C6 -57°; C8-C9-C10-C11 56°; C9-C10-C11-C12 73°; C14-C15-N16-C17 -142°; N16-C17-C18-C19 0°", "energy_above_the_lowest_ev": 0.092}

CC(C)(C)[C@@H]1CNC[C@H]1Cc1cccc(/N=C/c2cccnn2)c1:

{"conformer": "1", "shape": "C1-C2-C5-C6 53°; C8-C9-C10-C11 -66°; C9-C10-C11-C12 96°; C14-C15-N16-C17 -142°; N16-C17-C18-C19 0°", "energy_above_the_lowest_ev": 0.000}
{"conformer": "2", "shape": "C1-C2-C5-C6 53°; C8-C9-C10-C11 -175°; C9-C10-C11-C12 80°; C14-C15-N16-C17 -139°; N16-C17-C18-C19 1°", "energy_above_the_lowest_ev": 0.004}
{"conformer": "3", "shape": "C1-C2-C5-C6 -57°; C8-C9-C10-C11 -69°; C9-C10-C11-C12 105°; C14-C15-N16-C17 40°; N16-C17-C18-C19 0°", "energy_above_the_lowest_ev": 0.007}
{"conformer": "4", "shape": "C1-C2-C5-C6 -67°; C8-C9-C10-C11 -175°; C9-C10-C11-C12 77°; C14-C15-N16-C17 -42°; N16-C17-C18-C19 -1°", "energy_above_the_lowest_ev": 0.009}
{"conformer": "5", "shape": "C1-C2-C5-C6 -175°; C8-C9-C10-C11 53°; C9-C10-C11-C12 90°; C14-C15-N16-C17 40°; N16-C17-C18-C19 0°", "energy_above_the_lowest_ev": 0.022}

CC(C)(C)[C@@H]1CNC[C@@H]1NC(=O)c1onnc1Cl:

{"conformer": "1", "shape": "C1-C2-C5-C6 62°; C8-C9-N10-C11 136°; C9-N10-C11-O12 3°; N10-C11-C13-O14 -2°", "energy_above_the_lowest_ev": 0.000}
{"conformer": "2", "shape": "C1-C2-C5-C6 -61°; C8-C9-N10-C11 134°; C9-N10-C11-O12 2°; N10-C11-C13-O14 174°", "energy_above_the_lowest_ev": 0.038}
{"conformer": "3", "shape": "C1-C2-C5-C6 -178°; C8-C9-N10-C11 83°; C9-N10-C11-O12 1°; N10-C11-C13-O14 3°", "energy_above_the_lowest_ev": 0.105}
{"conformer": "4", "shape": "C1-C2-C5-C6 59°; C8-C9-N10-C11 82°; C9-N10-C11-O12 4°; N10-C11-C13-O14 -168°", "energy_above_the_lowest_ev": 0.147}